Distorted molecules: calculated positions (pm) and forces (nN, ±0.014); atoms in the order of the SMILES, hydrogens last

# CC[C@@H](O)[C@H](O)c1ccccc1

Energy above the relaxed shape: 258 zJ

26
positions, forces
C -244.2 -210.8 80.6 -0.027 -0.087 -0.085
C -102.7 -157.6 63.0 -0.375 -0.110 0.181
C -81.2 -27.6 137.7 -0.827 -2.558 -1.293
O -104.6 -52.1 275.2 -0.180 -0.367 -0.101
C 59.2 28.9 119.6 -2.792 -3.211 -1.390
O 37.4 131.3 207.1 12.054 8.259 0.557
C 89.6 64.7 -23.5 0.033 0.466 0.370
C 30.4 176.5 -82.2 0.035 0.046 0.003
C 55.2 207.2 -215.5 0.007 0.018 -0.037
C 139.4 126.4 -291.4 -0.010 -0.017 0.062
C 199.2 15.1 -233.2 -0.048 0.014 0.019
C 174.4 -15.2 -99.8 0.015 -0.034 0.035
H -257.8 -303.9 25.7 -0.033 -0.005 0.010
H -317.3 -138.9 43.3 0.036 -0.028 0.016
H -265.6 -229.2 185.6 0.011 0.008 -0.014
H -81.6 -141.1 -42.8 0.002 0.020 -0.005
H -30.3 -230.7 99.9 -0.011 0.006 -0.007
H -151.9 48.0 100.6 0.161 0.007 -0.024
H -75.0 26.4 322.2 -0.098 -0.143 -0.039
H 130.6 -46.4 154.6 0.225 0.209 0.256
H 150.7 182.6 198.9 -8.204 -2.466 1.480
H -34.2 239.7 -22.8 -0.012 -0.009 0.017
H 9.0 294.1 -260.2 0.004 -0.013 0.005
H 158.7 150.3 -394.9 0.005 0.011 -0.031
H 265.1 -47.7 -291.4 0.008 -0.009 -0.002
H 220.9 -101.9 -54.5 0.023 -0.009 0.015

Bond to hydrogen, length, relaxed length, force on H away from its neighbour:
C1–H13 108.9 108.9 0.003
C1–H14 109.1 109.1 -0.048
C1–H15 108.7 108.7 -0.017
C2–H16 109.1 109.1 0.008
C2–H17 109.3 109.3 -0.014
C3–H18 110.0 110.0 -0.091
O4–H19 96.2 96.2 -0.166
C5–H20 109.5 109.5 0.085
O6–H21 124.6 96.0 -8.570
C8–H22 108.1 108.1 0.011
C9–H23 108.1 108.1 -0.014
C10–H24 108.0 108.0 0.033
C11–H25 108.0 108.0 0.011
C12–H26 108.3 108.3 0.023

# COC/C(Cl)=N\O

Energy above the relaxed shape: 24 zJ

13
positions, forces
C -87.1 -53.8 149.6 1.388 -0.191 0.571
O -24.5 74.3 136.5 -1.012 -1.239 3.044
C 4.0 105.8 7.7 -0.415 -1.421 -2.521
C 108.8 14.0 -50.7 -0.572 1.515 0.773
Cl 254.4 4.8 39.6 0.332 -0.260 0.119
N 105.4 -50.2 -158.3 -0.772 -1.393 -2.643
O -18.9 -35.1 -231.1 1.024 1.287 2.818
H -179.5 -57.1 95.8 -1.111 0.185 -0.718
H -107.3 -74.0 255.4 0.336 0.517 -0.469
H -22.6 -134.4 110.6 -0.135 0.482 0.219
H -83.8 98.4 -57.2 -0.020 0.124 0.008
H 41.8 205.0 3.9 0.528 1.498 0.104
H -3.7 -93.3 -303.5 0.431 -1.106 -1.309

Bond to hydrogen, length, relaxed length, force on H away from its neighbour:
C1–H8 107.0 109.3 1.315
C1–H9 109.6 108.5 -0.610
C1–H10 110.4 109.2 -0.508
C3–H11 109.4 109.1 0.003
C3–H12 106.2 109.0 1.583
O7–H13 94.1 96.0 1.760

# CS(=O)(=O)C[C@@H](C(=O)O)c1ccc(N)cc1

Energy above the relaxed shape: 1814 zJ

29
positions, forces
C -68.0 169.5 164.9 15.563 11.217 -2.808
S 69.3 92.6 271.0 3.020 7.171 -21.619
O 190.7 127.3 194.1 -0.881 1.093 4.541
O 30.1 109.6 396.9 -2.141 2.119 14.611
C 51.9 -59.7 226.0 -6.432 -4.025 -9.401
C 98.1 -117.0 94.4 15.430 -3.844 4.421
C 102.5 -274.6 69.7 10.149 15.889 -3.506
O 20.6 -337.1 109.3 -11.453 -12.357 5.245
O 209.7 -301.7 -10.1 -4.553 -9.019 -0.027
C 45.1 -54.6 -7.6 -6.424 10.896 -18.766
C 102.9 49.8 -108.1 -16.947 -2.859 -1.114
C 15.3 133.9 -211.1 18.758 -2.068 7.852
C -102.2 97.8 -247.1 -1.765 -7.411 7.364
N -156.0 166.6 -340.8 -18.508 -3.316 0.781
C -156.5 -9.9 -170.4 -0.444 -1.413 2.199
C -82.5 -77.5 -51.3 -9.247 -1.454 -3.362
H -60.0 283.4 199.9 -0.787 -3.738 -0.496
H -42.6 183.8 54.2 -0.711 -1.707 2.709
H -147.7 131.0 191.6 -12.597 -5.752 3.402
H 98.1 -114.9 283.8 6.412 -8.401 10.690
H -50.1 -87.0 221.7 -2.205 -0.358 1.417
H 221.0 -98.4 69.5 -4.456 0.027 2.648
H 174.9 -409.6 -25.7 3.480 6.338 0.070
H 191.5 67.7 -85.0 12.624 3.765 1.983
H 86.9 201.5 -265.8 -2.185 -0.613 0.765
H -106.1 178.9 -413.7 7.145 2.170 -9.913
H -241.3 96.6 -371.7 3.407 4.721 0.463
H -264.3 -36.2 -204.2 2.945 -0.189 1.846
H -153.3 -159.8 2.3 2.805 3.118 -1.999

Bond to hydrogen, length, relaxed length, force on H away from its neighbour:
C1–H17 119.4 108.9 -3.763
C1–H18 114.5 108.6 -2.991
C1–H19 92.5 108.6 14.237
C5–H20 92.3 109.2 14.925
C5–H21 105.7 108.8 2.163
C6–H22 126.8 108.8 -4.836
O9–H23 114.4 96.5 -7.043
C11–H24 93.3 108.1 13.202
C12–H25 112.6 108.3 -2.128
N14–H26 89.2 100.6 12.399
N14–H27 114.6 100.7 -5.545
C15–H28 116.0 108.2 -3.232
C16–H29 121.1 108.4 -4.645

# C=CC(=O)/C=C\[C@@H](O)[S@@](C)=O

Energy above the relaxed shape: 387 zJ

21
positions, forces
C 277.5 -263.4 -19.3 7.397 -6.801 14.479
C 201.6 -214.8 -100.0 -10.019 10.486 -6.086
C 104.1 -91.9 -47.1 1.447 -5.022 -17.139
O 88.2 -65.3 61.1 -1.311 2.686 11.842
C 30.7 -21.9 -171.8 3.110 -3.948 0.725
C -47.7 81.9 -160.2 -2.077 2.408 -0.697
C -77.6 144.4 -31.7 1.778 3.834 4.300
O -140.5 279.6 -31.8 -1.952 -5.624 -0.429
S -191.6 32.5 67.3 -1.435 3.123 1.491
C -137.5 90.5 232.9 0.945 -6.361 1.817
O -323.2 107.9 51.3 1.037 -1.346 -0.427
H 256.8 -247.9 94.5 1.085 -0.144 -3.237
H 351.4 -337.1 -43.3 0.647 -0.204 -0.090
H 221.7 -224.7 -201.5 -0.629 -0.116 -2.988
H 44.5 -66.4 -272.4 0.227 0.254 1.474
H -98.7 124.2 -246.1 0.121 -0.080 -0.087
H 19.3 147.1 33.4 -2.939 0.467 -1.883
H -242.1 252.6 -24.0 3.631 1.013 0.057
H -136.3 191.7 241.2 -0.799 4.910 -0.478
H -208.6 46.3 310.5 1.462 0.806 -1.966
H -32.1 59.4 257.1 -1.728 -0.340 -0.681

Bond to hydrogen, length, relaxed length, force on H away from its neighbour:
C1–H12 116.7 108.1 -3.368
C1–H13 107.1 108.0 0.607
C2–H14 103.9 108.2 2.807
C5–H15 110.9 108.1 -1.411
C6–H16 108.5 108.3 -0.019
C7–H17 116.8 108.8 -3.478
O8–H18 105.4 98.2 -3.755
C10–H19 101.5 108.8 4.845
C10–H20 114.2 108.6 -2.559
C10–H21 112.5 108.8 -1.671

# Nc1ccc(/C(=C/CCl)C2CC2)cc1

Energy above the relaxed shape: 1054 zJ

28
positions, forces
N -304.6 73.3 344.7 -9.539 -4.063 -1.080
C -231.1 47.2 237.3 9.428 10.042 8.781
C -249.1 -28.7 143.4 -9.803 -17.228 -16.620
C -172.6 -53.6 16.2 0.234 9.295 13.674
C -62.8 23.6 26.4 8.312 -3.739 -8.555
C 46.6 13.1 -95.3 -10.913 -0.864 -4.810
C -21.8 -7.8 -226.6 12.906 1.325 6.414
C 68.3 -20.2 -350.6 -1.234 3.570 5.634
Cl 76.8 -173.2 -406.8 -0.426 -7.553 -3.073
C 190.1 29.3 -79.2 -1.256 5.468 3.427
C 255.7 -51.7 36.2 -10.282 -5.416 -7.189
C 277.3 -74.9 -116.0 7.797 8.471 5.692
C -13.5 83.3 139.6 4.390 6.940 -1.955
C -102.4 111.9 233.4 -1.723 1.862 5.164
H -274.7 93.6 430.3 4.609 2.725 5.619
H -368.4 -4.9 369.7 0.173 1.267 -1.587
H -348.8 -103.0 141.7 3.621 3.281 0.664
H -198.4 -120.8 -47.2 -2.531 -6.153 -6.592
H -119.7 -17.0 -246.4 -5.552 -0.339 -0.002
H 170.6 0.6 -331.6 0.793 1.968 0.601
H 23.3 42.6 -419.0 -0.601 2.208 -3.017
H 224.4 140.2 -83.6 -0.631 -3.238 -0.250
H 331.3 -17.8 81.2 8.898 4.677 5.662
H 191.5 -124.9 92.8 1.139 1.534 -1.499
H 375.3 -44.2 -148.6 0.370 -0.004 -0.153
H 251.5 -156.5 -151.4 -4.690 -11.594 -5.426
H 84.4 156.4 123.1 -3.892 -3.803 1.368
H -83.6 180.5 318.0 0.403 -0.635 -0.890

Bond to hydrogen, length, relaxed length, force on H away from its neighbour:
N1–H15 92.9 100.6 7.255
N1–H16 104.0 100.7 -1.441
C3–H17 124.4 108.2 -4.873
C4–H18 95.9 108.1 9.348
C7–H19 100.3 108.3 5.450
C8–H20 106.1 108.3 1.258
C8–H21 103.2 108.6 3.606
C10–H22 116.2 108.4 -3.268
C11–H23 94.3 108.0 11.519
C11–H24 112.6 108.0 -2.400
C12–H25 107.7 108.0 0.382
C12–H26 92.6 108.1 13.596
C13–H27 123.3 108.2 -5.528
C14–H28 110.5 108.2 -1.007

# COCC[SiH2]P(C)C

Energy above the relaxed shape: 92 zJ

23
positions, forces
C 207.9 -194.9 103.9 0.079 -0.007 -0.037
O 157.6 -63.4 103.3 0.028 0.009 -0.014
C 50.0 -48.3 194.0 -0.096 0.141 0.033
C 6.5 96.8 192.1 0.741 0.444 -1.411
Si -17.0 164.7 10.4 -9.357 -1.847 6.213
P -167.5 22.2 -91.8 1.348 0.999 0.443
C -200.2 132.9 -236.6 -0.099 -0.149 -0.187
C -42.7 -90.7 -168.6 -0.178 -0.165 -0.178
H 130.6 -267.2 76.1 -0.022 -0.003 -0.008
H 288.7 -199.2 31.4 -0.019 -0.008 0.007
H 246.5 -221.7 202.7 -0.006 0.009 -0.006
H 81.9 -79.2 294.2 0.033 -0.039 0.032
H -33.0 -113.8 164.1 0.021 0.022 -0.014
H -83.6 107.8 253.1 -0.098 0.211 -0.512
H 83.8 159.1 237.4 0.082 -0.094 0.272
H 91.1 188.5 -58.3 6.228 1.402 -3.835
H -105.5 289.3 33.8 1.285 -0.838 -0.593
H -254.1 76.3 -312.6 -0.009 0.048 -0.049
H -263.1 216.2 -205.5 0.011 -0.006 0.028
H -108.6 172.2 -280.8 -0.031 -0.005 -0.048
H -0.1 -155.6 -92.3 -0.008 0.013 0.002
H -93.1 -152.9 -242.4 0.067 -0.089 -0.084
H 38.4 -36.1 -216.9 0.001 -0.049 -0.052

Bond to hydrogen, length, relaxed length, force on H away from its neighbour:
C1–H9 109.4 109.4 0.020
C1–H10 108.6 108.6 -0.018
C1–H11 109.4 109.4 -0.010
C3–H12 109.6 109.6 0.050
C3–H13 109.9 109.9 -0.025
C4–H14 109.4 109.4 -0.184
C4–H15 109.1 109.1 0.117
Si5–H16 130.3 148.0 7.446
Si5–H17 154.6 148.3 -1.501
C7–H18 109.0 109.0 0.014
C7–H19 108.9 108.9 -0.003
C7–H20 109.0 109.0 -0.008
C8–H21 108.9 108.9 -0.009
C8–H22 108.9 108.9 0.077
C8–H23 109.0 109.0 -0.001